Electron affinities of radicals, computed (gas phase, 298.15 K, from a machine-learned potential, ±0.6 kcal/mol)

radical: anion | electron affinity (kcal/mol)
CCCCCC[CH]C#N: CCCCCC[CH-]C#N | 32.2
COc1ccc(C(O)C=C[CH]C#N)cc1: COc1ccc(C(O)C=C[CH-]C#N)cc1 | 47.5
COC(=O)[CH]Cc1cccc(S(C)(=O)=O)c1: COC(=O)[CH-]Cc1cccc(S(C)(=O)=O)c1 | 51.4
[CH2]S(=O)(=O)c1cccc(CCC(=O)OC)c1: [CH2-]S(=O)(=O)c1cccc(CCC(=O)OC)c1 | 55.5
[CH2]C(=O)c1ccnc(OC(C)=O)c1: [CH2-]C(=O)c1ccnc(OC(C)=O)c1 | 58.4
[CH2]C(=O)Oc1cc(C(C)=O)ccn1: [CH2-]C(=O)Oc1cc(C(C)=O)ccn1 | 58.6
COc1ccc(C([O])C=CCC#N)cc1: COc1ccc(C([O-])C=CCC#N)cc1 | 60.3